# Effects of one substituent (computed, isolated molecules, 298.15 K, machine-learned potential, ±0.02 eV)

## Bond dissociation enthalpy

{"substituent": "amino", "molecule": "Nc1ccc2cccc([N+](=O)[O-])c2c1", "product": "Nc1ccc2cc[c]c([N+](=O)[O-])c2c1 + [H]", "bond_dissociation_enthalpy_ev": 4.977}
{"substituent": "methoxy", "molecule": "COc1ccc2cccc([N+](=O)[O-])c2c1", "product": "COc1ccc2cc[c]c([N+](=O)[O-])c2c1 + [H]", "bond_dissociation_enthalpy_ev": 4.983}
{"substituent": "cyclopropyl", "molecule": "O=[N+]([O-])c1cccc2ccc(C3CC3)cc12", "product": "O=[N+]([O-])c1[c]ccc2ccc(C3CC3)cc12 + [H]", "bond_dissociation_enthalpy_ev": 4.989}
{"substituent": "vinyl", "molecule": "C=Cc1ccc2cccc([N+](=O)[O-])c2c1", "product": "C=Cc1ccc2cc[c]c([N+](=O)[O-])c2c1 + [H]", "bond_dissociation_enthalpy_ev": 4.994}
{"substituent": "fluoro", "molecule": "O=[N+]([O-])c1cccc2ccc(F)cc12", "product": "O=[N+]([O-])c1[c]ccc2ccc(F)cc12 + [H]", "bond_dissociation_enthalpy_ev": 4.996}
{"substituent": "H", "molecule": "O=[N+]([O-])c1cccc2ccccc12 (1-nitronaphthalene)", "product": "O=[N+]([O-])c1[c]ccc2ccccc12 + [H]", "bond_dissociation_enthalpy_ev": 4.996}
{"substituent": "chloro", "molecule": "O=[N+]([O-])c1cccc2ccc(Cl)cc12", "product": "O=[N+]([O-])c1[c]ccc2ccc(Cl)cc12 + [H]", "bond_dissociation_enthalpy_ev": 4.998}
{"substituent": "ethynyl", "molecule": "C#Cc1ccc2cccc([N+](=O)[O-])c2c1", "product": "C#Cc1ccc2cc[c]c([N+](=O)[O-])c2c1 + [H]", "bond_dissociation_enthalpy_ev": 4.999}
{"substituent": "methoxycarbonyl", "molecule": "COC(=O)c1ccc2cccc([N+](=O)[O-])c2c1", "product": "COC(=O)c1ccc2cc[c]c([N+](=O)[O-])c2c1 + [H]", "bond_dissociation_enthalpy_ev": 5.003}
{"substituent": "formyl", "molecule": "O=Cc1ccc2cccc([N+](=O)[O-])c2c1", "product": "O=Cc1ccc2cc[c]c([N+](=O)[O-])c2c1 + [H]", "bond_dissociation_enthalpy_ev": 5.005}
{"substituent": "carboxy", "molecule": "O=C(O)c1ccc2cccc([N+](=O)[O-])c2c1", "product": "O=C(O)c1ccc2cc[c]c([N+](=O)[O-])c2c1 + [H]", "bond_dissociation_enthalpy_ev": 5.005}
{"substituent": "nitro", "molecule": "O=[N+]([O-])c1ccc2cccc([N+](=O)[O-])c2c1", "product": "O=[N+]([O-])c1ccc2cc[c]c([N+](=O)[O-])c2c1 + [H]", "bond_dissociation_enthalpy_ev": 5.012}

{"substituent": "acetamido", "molecule": "CC(=O)Nc1cccnc1ON=O", "product": "CC(=O)Nc1c[c]cnc1ON=O + [H]", "bond_dissociation_enthalpy_ev": 4.946}
{"substituent": "cyclopropyl", "molecule": "O=NOc1ncccc1C1CC1", "product": "O=NOc1nc[c]cc1C1CC1 + [H]", "bond_dissociation_enthalpy_ev": 4.946}
{"substituent": "mercapto", "molecule": "O=NOc1ncccc1S", "product": "O=NOc1nc[c]cc1S + [H]", "bond_dissociation_enthalpy_ev": 4.955}
{"substituent": "acetoxy", "molecule": "CC(=O)Oc1cccnc1ON=O", "product": "CC(=O)Oc1c[c]cnc1ON=O + [H]", "bond_dissociation_enthalpy_ev": 4.956}
{"substituent": "H", "molecule": "O=NOc1ccccn1 (2-nitrosooxypyridine)", "product": "O=NOc1cc[c]cn1 + [H]", "bond_dissociation_enthalpy_ev": 4.963}
{"substituent": "ethynyl", "molecule": "C#Cc1cccnc1ON=O", "product": "C#Cc1c[c]cnc1ON=O + [H]", "bond_dissociation_enthalpy_ev": 4.964}
{"substituent": "carboxy", "molecule": "O=NOc1ncccc1C(=O)O", "product": "O=NOc1nc[c]cc1C(=O)O + [H]", "bond_dissociation_enthalpy_ev": 4.978}
{"substituent": "cyano", "molecule": "N#Cc1cccnc1ON=O", "product": "N#Cc1c[c]cnc1ON=O + [H]", "bond_dissociation_enthalpy_ev": 4.989}

## Deprotonation enthalpy

{"substituent": "trifluoromethyl", "molecule": "CC(C)c1nc2ccc(C(F)(F)F)cc2[nH]1", "product": "CC(C)c1nc2ccc(C(F)(F)F)cc2[n-]1", "deprotonation_enthalpy_ev": 14.399}
{"substituent": "carbamoyl", "molecule": "CC(C)c1nc2ccc(C(N)=O)cc2[nH]1", "product": "CC(C)c1nc2ccc(C(N)=O)cc2[n-]1", "deprotonation_enthalpy_ev": 14.479}
{"substituent": "methoxycarbonyl", "molecule": "COC(=O)c1ccc2nc(C(C)C)[nH]c2c1", "product": "COC(=O)c1ccc2nc(C(C)C)[n-]c2c1", "deprotonation_enthalpy_ev": 14.487}
{"substituent": "bromo", "molecule": "CC(C)c1nc2ccc(Br)cc2[nH]1", "product": "CC(C)c1nc2ccc(Br)cc2[n-]1", "deprotonation_enthalpy_ev": 14.503}
{"substituent": "ethynyl", "molecule": "C#Cc1ccc2nc(C(C)C)[nH]c2c1", "product": "C#Cc1ccc2nc(C(C)C)[n-]c2c1", "deprotonation_enthalpy_ev": 14.552}
{"substituent": "mercapto", "molecule": "CC(C)c1nc2ccc(S)cc2[nH]1", "product": "CC(C)c1nc2ccc(S)cc2[n-]1", "deprotonation_enthalpy_ev": 14.562}
{"substituent": "methylthio", "molecule": "CSc1ccc2nc(C(C)C)[nH]c2c1", "product": "CSc1ccc2nc(C(C)C)[n-]c2c1", "deprotonation_enthalpy_ev": 14.582}
{"substituent": "fluoro", "molecule": "CC(C)c1nc2ccc(F)cc2[nH]1", "product": "CC(C)c1nc2ccc(F)cc2[n-]1", "deprotonation_enthalpy_ev": 14.620}
{"substituent": "tert-butyl", "molecule": "CC(C)c1nc2ccc(C(C)(C)C)cc2[nH]1", "product": "CC(C)c1nc2ccc(C(C)(C)C)cc2[n-]1", "deprotonation_enthalpy_ev": 14.777}
{"substituent": "dimethylamino", "molecule": "CC(C)c1nc2ccc(N(C)C)cc2[nH]1", "product": "CC(C)c1nc2ccc(N(C)C)cc2[n-]1", "deprotonation_enthalpy_ev": 14.803}
{"substituent": "methyl", "molecule": "Cc1ccc2nc(C(C)C)[nH]c2c1", "product": "Cc1ccc2nc(C(C)C)[n-]c2c1", "deprotonation_enthalpy_ev": 14.816}
{"substituent": "amino", "molecule": "CC(C)c1nc2ccc(N)cc2[nH]1", "product": "CC(C)c1nc2ccc(N)cc2[n-]1", "deprotonation_enthalpy_ev": 14.865}